Geometry and vibrations, computed (isolated molecules, Å, at the energy minimum)

COc1ccc(C[C@@H](F)B(O)O)cc1, C9H12BFO3

26
C9H12BFO3
C 0.2925 4.1361 -1.1853
O 1.1274 3.0015 -1.2998
C 0.7996 1.9196 -0.5431
C -0.2890 1.8647 0.3221
C -0.5273 0.7006 1.0515
C 0.2985 -0.4115 0.9381
C 0.0018 -1.6782 1.6938
C -1.0244 -2.5573 0.9925
F -2.2715 -1.8875 1.0016
B -0.6636 -2.8924 -0.5162
O 0.4834 -3.5780 -0.7615
O -1.4777 -2.5198 -1.5328
C 1.3874 -0.3341 0.0643
C 1.6396 0.8129 -0.6684
H 0.2871 4.5211 -0.1640
H -0.7298 3.9070 -1.4909
H 0.7100 4.8836 -1.8512
H -0.9522 2.7073 0.4401
H -1.3779 0.6642 1.7189
H 0.9124 -2.2694 1.8040
H -0.3657 -1.4485 2.6950
H -1.1715 -3.4707 1.5736
H 0.6176 -3.7283 -1.6998
H -2.2350 -2.0315 -1.1995
H 2.0452 -1.1871 -0.0421
H 2.4830 0.8758 -1.3407

Harmonic vibrations (cm^-1): 28, 43, 62, 71, 100, 139, 183, 226, 251, 271, 326, 366, 392, 416, 424, 471, 488, 525, 542, 587, 631, 646, 673, 713, 739, 813, 827, 839, 866, 894, 954, 977, 999, 1028, 1034, 1044, 1058, 1084, 1129, 1183, 1194, 1200, 1213, 1238, 1259, 1290, 1314, 1336, 1353, 1370, 1435, 1456, 1463, 1477, 1480, 1507, 1518, 1557, 1629, 1666, 3021, 3043, 3055, 3089, 3098, 3157, 3178, 3185, 3206, 3220, 3842, 3855
Zero-point energy: 130.0 kcal/mol
Entropy at 298.15 K (vibrations below 60 cm^-1 counted as 60): 489.2 J/(mol K)
Rotational constants (GHz): 1.275, 0.370, 0.349

COc1ccc(C[C@@H](F)C(F)(F)F)cc1, C10H10F4O

25
C10H10F4O
C -0.6070 -2.2839 -3.8449
O -0.0847 -2.6612 -2.5858
C -0.1855 -1.7511 -1.5820
C -0.7668 -0.4936 -1.7145
C -0.8168 0.3588 -0.6126
C -0.2999 -0.0183 0.6198
C -0.3264 0.9234 1.7919
C 0.8658 1.8604 1.7878
F 0.7992 2.7038 0.7006
C 0.9167 2.7395 3.0263
F 1.9321 3.5977 2.9721
F 1.0815 1.9784 4.1149
F -0.2037 3.4432 3.1854
C 0.2797 -1.2848 0.7330
C 0.3385 -2.1448 -0.3497
H -0.4351 -3.1270 -4.5050
H -1.6776 -2.0822 -3.7832
H -0.0942 -1.4040 -4.2367
H -1.1794 -0.1648 -2.6554
H -1.2646 1.3370 -0.7256
H -1.2314 1.5307 1.7813
H -0.3136 0.3625 2.7268
H 1.8071 1.3122 1.7349
H 0.6845 -1.6055 1.6848
H 0.7816 -3.1263 -0.2641

Harmonic vibrations (cm^-1): 26, 41, 46, 76, 99, 155, 175, 225, 245, 262, 308, 332, 370, 412, 424, 449, 484, 526, 542, 579, 585, 647, 697, 732, 772, 825, 838, 846, 884, 907, 955, 975, 1032, 1049, 1082, 1131, 1137, 1180, 1183, 1198, 1212, 1214, 1239, 1242, 1292, 1320, 1330, 1337, 1354, 1391, 1436, 1457, 1480, 1483, 1507, 1518, 1558, 1631, 1666, 3023, 3062, 3086, 3092, 3117, 3160, 3170, 3185, 3208, 3222
Zero-point energy: 117.8 kcal/mol
Entropy at 298.15 K (vibrations below 60 cm^-1 counted as 60): 493.7 J/(mol K)
Rotational constants (GHz): 1.840, 0.227, 0.217

CP(C)[C@@H](F)CBr, C4H9BrFP

16
C4H9BrFP
C 1.6200 -0.0354 -1.4363
P 0.4898 0.8932 -0.3313
C 1.1630 0.3810 1.2973
C -0.9701 -0.2567 -0.4327
F -0.6190 -1.5730 -0.1427
C -2.0638 0.1769 0.5052
Br -3.6935 -0.8477 0.2393
H 1.2669 0.0346 -2.4642
H 1.6975 -1.0830 -1.1503
H 2.6057 0.4258 -1.3891
H 2.1564 0.8150 1.4055
H 1.2339 -0.7021 1.3837
H 0.5441 0.7719 2.1034
H -1.3293 -0.2416 -1.4640
H -1.7785 0.0246 1.5416
H -2.3231 1.2167 0.3347

Harmonic vibrations (cm^-1): 63, 78, 122, 185, 187, 202, 214, 246, 278, 404, 464, 650, 691, 730, 750, 836, 843, 888, 916, 973, 1012, 1105, 1181, 1233, 1296, 1317, 1332, 1366, 1465, 1466, 1473, 1479, 1485, 3038, 3040, 3060, 3103, 3127, 3129, 3134, 3135, 3173
Zero-point energy: 78.4 kcal/mol
Entropy at 298.15 K (vibrations below 60 cm^-1 counted as 60): 414.3 J/(mol K)
Rotational constants (GHz): 3.626, 0.563, 0.546

CP(C)[C@@H](F)CCC#N, C6H11FNP

20
C6H11FNP
C -0.5830 -1.9226 -1.1762
P 0.3993 -1.6421 0.3476
C 2.0782 -1.9953 -0.2997
C 0.4922 0.2083 0.3201
F 0.8983 0.6961 -0.9325
C -0.8187 0.8717 0.6825
C -0.6914 2.3964 0.6741
C -1.9542 3.0429 1.0263
N -2.9639 3.5307 1.3072
H -0.5402 -2.9850 -1.4131
H -1.6273 -1.6655 -1.0084
H -0.1964 -1.3531 -2.0200
H 2.2860 -1.4392 -1.2123
H 2.1588 -3.0624 -0.5017
H 2.8209 -1.7422 0.4557
H 1.2729 0.5052 1.0271
H -1.5943 0.5680 -0.0212
H -1.1205 0.5275 1.6720
H 0.0702 2.7188 1.3845
H -0.3869 2.7418 -0.3121

Harmonic vibrations (cm^-1): 46, 78, 96, 98, 173, 190, 199, 209, 248, 258, 305, 367, 411, 467, 549, 686, 732, 750, 771, 834, 882, 912, 922, 958, 976, 1049, 1074, 1108, 1204, 1252, 1316, 1319, 1325, 1334, 1359, 1407, 1467, 1472, 1480, 1480, 1485, 1492, 2299, 3034, 3039, 3041, 3058, 3069, 3106, 3126, 3129, 3129, 3134, 3136
Zero-point energy: 101.6 kcal/mol
Entropy at 298.15 K (vibrations below 60 cm^-1 counted as 60): 442.5 J/(mol K)
Rotational constants (GHz): 3.186, 0.587, 0.556

CP(C)[C@@H](F)CCCl, C5H11ClFP

19
C5H11ClFP
C 0.6011 -1.3121 2.2081
P 1.2576 -0.4739 0.7152
C 1.2484 1.2611 1.3152
C -0.2946 -0.4619 -0.2923
F -1.3776 0.0854 0.4160
C -0.1475 0.3065 -1.5879
C -1.4054 0.2975 -2.4330
Cl -1.8024 -1.3537 -2.9953
H 0.4112 -2.3608 1.9838
H 1.3528 -1.2684 2.9951
H -0.3177 -0.8467 2.5614
H 1.5261 1.9425 0.5128
H 0.2759 1.5452 1.7145
H 1.9981 1.3540 2.1002
H -0.5605 -1.5002 -0.5031
H 0.0945 1.3485 -1.3631
H 0.6843 -0.1147 -2.1534
H -1.2811 0.9030 -3.3251
H -2.2633 0.6489 -1.8691

Harmonic vibrations (cm^-1): 45, 64, 106, 153, 182, 192, 204, 234, 256, 292, 390, 436, 480, 683, 694, 721, 734, 830, 855, 892, 912, 938, 972, 993, 1066, 1114, 1196, 1212, 1295, 1316, 1330, 1334, 1361, 1401, 1466, 1467, 1474, 1479, 1485, 1492, 3038, 3039, 3040, 3062, 3097, 3105, 3127, 3129, 3133, 3134, 3166
Zero-point energy: 97.0 kcal/mol
Entropy at 298.15 K (vibrations below 60 cm^-1 counted as 60): 429.1 J/(mol K)
Rotational constants (GHz): 2.829, 0.651, 0.621

CP(C)[C@@H](F)C[Si](C)(C)C, C7H18FPSi

28
C7H18FPSi
C -0.9644 -2.2180 -2.6637
P -0.8345 -1.4428 -1.0078
C -2.5529 -0.8301 -0.8095
C 0.0026 0.1361 -1.4957
F -0.6003 0.6927 -2.6418
C 0.0270 1.1857 -0.4084
Si 0.9161 0.7538 1.2039
C 1.4015 2.3771 1.9924
C 2.4447 -0.2551 0.8383
C -0.2062 -0.1712 2.3752
H 0.0296 -2.4919 -3.0155
H -1.5521 -3.1310 -2.5788
H -1.4296 -1.5510 -3.3868
H -2.8448 -0.1766 -1.6310
H -3.2236 -1.6885 -0.7798
H -2.6543 -0.2975 0.1349
H 1.0207 -0.1243 -1.7978
H -0.9984 1.4866 -0.1741
H 0.5195 2.0731 -0.8175
H 2.0976 2.9311 1.3614
H 1.8831 2.2129 2.9575
H 0.5290 3.0099 2.1611
H 3.0996 0.2556 0.1304
H 3.0165 -0.4294 1.7509
H 2.1823 -1.2275 0.4196
H -1.1237 0.3889 2.5641
H -0.4777 -1.1509 1.9835
H 0.2928 -0.3175 3.3348

Harmonic vibrations (cm^-1): 42, 46, 88, 107, 148, 151, 164, 173, 176, 190, 196, 199, 210, 213, 230, 256, 264, 341, 406, 452, 611, 627, 678, 690, 700, 703, 720, 729, 737, 778, 816, 836, 863, 870, 881, 894, 912, 964, 994, 1078, 1135, 1213, 1286, 1287, 1294, 1313, 1316, 1332, 1350, 1457, 1459, 1462, 1463, 1467, 1472, 1472, 1475, 1480, 1480, 1486, 3021, 3026, 3026, 3027, 3035, 3039, 3040, 3070, 3104, 3108, 3111, 3112, 3113, 3123, 3125, 3127, 3130, 3137
Zero-point energy: 147.7 kcal/mol
Entropy at 298.15 K (vibrations below 60 cm^-1 counted as 60): 522.0 J/(mol K)
Rotational constants (GHz): 1.493, 0.552, 0.520